Calculated electron affinities of radicals (gas phase, 298.15 K, from a machine-learned potential, ±0.5 kcal/mol)

radical,anion,electron affinity (kcal/mol)
ON=Cc1ccc(O)c(CCCC2CC[N]C2)c1,ON=Cc1ccc(O)c(CCCC2CC[N-]C2)c1,20.7
ON=Cc1cc(COC23CCCCC2CC[N]C3)ccn1,ON=Cc1cc(COC23CCCCC2CC[N-]C3)ccn1,29.8
[O]N=Cc1cc[nH]c1,[O-]N=Cc1cc[nH]c1,35.0
[O]N=Cc1cc[nH]n1,[O-]N=Cc1cc[nH]n1,38.7
[O]N=Cc1ccc(O)c(CCCC2CCNC2)c1,[O-]N=Cc1ccc(O)c(CCCC2CCNC2)c1,41.8
[O]N=Cc1cccc(O)c1,[O-]N=Cc1cccc(O)c1,45.2
[O]N=Cc1cc(O)co1,[O-]N=Cc1cc(O)co1,46.7
[O]N=Cc1cc(Cl)c[nH]1,[O-]N=Cc1cc(Cl)c[nH]1,47.5
[O]N=Cc1ccc[nH]1,[O-]N=Cc1ccc[nH]1,49.1
[O]N=Cc1cc(COC23CCCCC2CCNC3)ccn1,[O-]N=Cc1cc(COC23CCCCC2CCNC3)ccn1,49.8
[O]N=Cc1cccc(C(F)F)c1,[O-]N=Cc1cccc(C(F)F)c1,49.9
[O]N=Cc1cccc(C(=NO)OC(F)(F)F)c1,[O-]N=Cc1cccc(C(=NO)OC(F)(F)F)c1,50.9
[O]c1coc(C=NO)c1,[O-]c1coc(C=NO)c1,52.2
ON=CC1=CC=C[N]1,ON=Cc1ccc[n-]1,56.1
[O]c1cccc(C=NO)c1,[O-]c1cccc(C=NO)c1,57.9
ON=CC1=C[N]C=C1,ON=Cc1cc[n-]c1,59.1
[O]c1ccc(C=NO)cc1CCCC1CCNC1,[O-]c1ccc(C=NO)cc1CCCC1CCNC1,60.2
[O]Nc1nncc2c(C=NO)c3cnccc3nc12,[O-]Nc1nncc2c(C=NO)c3cnccc3nc12,60.5
[O]N=C(OC(F)(F)F)c1cccc(C=NO)c1,[O-]N=C(OC(F)(F)F)c1cccc(C=NO)c1,61.0
ON=CC1=CC(Cl)=C[N]1,ON=Cc1cc(Cl)c[n-]1,63.1
[O]c1ccc(B(O)O)cc1C=NO,[O-]c1ccc(B(O)O)cc1C=NO,63.2
O[N]c1nncc2c(C=NO)c3cnccc3nc12,ON=Cc1c2cnccc2nc2c([N-]O)nncc12,67.7
[O]N=Cc1c2cnccc2nc2c(NO)nncc12,[O-]N=Cc1c2cnccc2nc2c(NO)nncc12,76.4
[O]B(O)c1ccc(O)c(C=NO)c1,[O-]B(O)c1ccc(O)c(C=NO)c1,79.3
ON=CC1=N[N]C=C1,ON=Cc1cc[n-]n1,80.8